Bond dissociation enthalpies (computed, isolated molecules, 298.15 K, from a machine-learned potential, ±0.02 eV):

**N#Cc1ccc(-c2ccccc2)cn1**

bond,radicals formed,bond dissociation enthalpy (eV)
C-C,[C]#N + [c]1ccc(-c2ccccc2)cn1,5.494
C-C,N#Cc1cc[c]cn1 + [c]1ccccc1 (phenyl radical),5.178
C-H,N#Cc1[c]cc(-c2ccccc2)cn1 + [H] (hydrogen atom),4.959
C-H,N#Cc1ccc(-c2cc[c]cc2)cn1 + [H] (hydrogen atom),4.909
C-H,N#Cc1ccc(-c2c[c]ccc2)cn1 + [H] (hydrogen atom),4.901
C-H,N#Cc1c[c]c(-c2ccccc2)cn1 + [H] (hydrogen atom),4.893
C-H,N#Cc1ccc(-c2[c]cccc2)cn1 + [H] (hydrogen atom),4.887
C-H,N#Cc1ccc(-c2ccccc2)[c]n1 + [H] (hydrogen atom),4.660

**c1nc2cnnnc2[nH]1**

bond,radicals formed,bond dissociation enthalpy (eV)
C-H,[c]1nc2cnnnc2[nH]1 + [H] (hydrogen atom),5.049
C-H,[c]1nnnc2[nH]cnc12 + [H] (hydrogen atom),4.683
N-H,C1=Nc2cnnnc2[N]1 + [H] (hydrogen atom),4.679

**O=CCNC(=O)Cc1ccccc1**

bond,radicals formed,bond dissociation enthalpy (eV)
C-H,O=CCNC(=O)Cc1cc[c]cc1 + [H] (hydrogen atom),4.902
C-H,O=CCNC(=O)Cc1c[c]ccc1 + [H] (hydrogen atom),4.890
C-H,O=CCNC(=O)Cc1[c]cccc1 + [H] (hydrogen atom),4.890
N-H,O=CC[N]C(=O)Cc1ccccc1 + [H] (hydrogen atom),4.815
C-C,[CH2]C(=O)NCC=O + [c]1ccccc1 (phenyl radical),4.323
C-N,[NH]CC=O + O=[C]Cc1ccccc1,4.286
C-H,O=[C]CNC(=O)Cc1ccccc1 + [H] (hydrogen atom),3.931
C-N,[CH2]C=O + [NH]C(=O)Cc1ccccc1,3.926
C-H,O=CCNC(=O)[CH]c1ccccc1 + [H] (hydrogen atom),3.845
C-H,O=C[CH]NC(=O)Cc1ccccc1 + [H] (hydrogen atom),3.465
C-C,[CH]=O (formyl radical) + [CH2]NC(=O)Cc1ccccc1,3.355
C-C,O=[C]NCC=O + [CH2]c1ccccc1 (benzyl radical),3.344